## Vibrations, calculated (gas phase, harmonic)

### c1ncc2c(n1)CCC[C@H]2C[C@H]1CNC[C@H]2CSC[C@@H]21, C16H23N3S

Vibrational wavenumbers, cm⁻¹: 24, 34, 56, 93, 100, 104, 144, 166, 184, 217, 224, 270, 325, 338, 352, 357, 375, 394, 417, 445, 474, 480, 507, 528, 549, 573, 598, 609, 652, 735, 741, 755, 759, 796, 835, 847, 865, 879, 892, 903, 925, 941, 949, 953, 975, 986, 1010, 1016, 1040, 1059, 1075, 1085, 1096, 1104, 1115, 1127, 1142, 1144, 1165, 1174, 1181, 1192, 1197, 1202, 1224, 1229, 1232, 1237, 1258, 1263, 1278, 1290, 1295, 1306, 1312, 1328, 1345, 1356, 1368, 1372, 1374, 1382, 1386, 1389, 1399, 1410, 1430, 1437, 1472, 1483, 1487, 1488, 1495, 1496, 1500, 1503, 1510, 1510, 1599, 1624, 2914, 2928, 2980, 3009, 3025, 3030, 3031, 3038, 3042, 3048, 3049, 3052, 3077, 3080, 3080, 3081, 3092, 3101, 3117, 3118, 3151, 3189, 3542
Zero-point energy: 10.247 eV
Entropy at 298.15 K (vibrations below 60 cm^-1 counted as 60): 553.3 J/(mol K)
Rotational constants (GHz): 0.504, 0.179, 0.172

### c1ncc2c(n1)CCC[C@H]2C[C@H]1CNC[C@@H]2CSC[C@@H]21, C16H23N3S

Vibrational wavenumbers, cm⁻¹: 23, 37, 52, 67, 96, 128, 144, 160, 173, 234, 247, 269, 302, 308, 354, 372, 407, 420, 439, 451, 467, 483, 507, 549, 564, 606, 623, 640, 674, 719, 740, 756, 777, 795, 842, 846, 858, 867, 888, 895, 924, 937, 950, 958, 962, 984, 1005, 1010, 1035, 1040, 1049, 1071, 1075, 1083, 1115, 1123, 1130, 1148, 1156, 1172, 1177, 1196, 1198, 1211, 1216, 1229, 1241, 1243, 1268, 1273, 1274, 1281, 1300, 1309, 1310, 1322, 1344, 1353, 1366, 1372, 1379, 1381, 1383, 1388, 1394, 1407, 1431, 1441, 1475, 1484, 1486, 1493, 1495, 1497, 1500, 1503, 1507, 1520, 1597, 1623, 2950, 2955, 2998, 3010, 3020, 3027, 3030, 3034, 3040, 3048, 3062, 3067, 3073, 3077, 3080, 3090, 3098, 3102, 3112, 3117, 3167, 3188, 3543
Zero-point energy: 10.257 eV
Entropy at 298.15 K (vibrations below 60 cm^-1 counted as 60): 552.8 J/(mol K)
Rotational constants (GHz): 0.618, 0.164, 0.149

### c1ncc2c(n1)CCC[C@H]2C[C@@H]1CNC[C@H]2CSC[C@@H]21, C16H23N3S

Vibrational wavenumbers, cm⁻¹: 27, 42, 68, 74, 98, 110, 146, 166, 195, 235, 251, 298, 311, 340, 365, 370, 378, 389, 417, 435, 480, 501, 526, 534, 543, 567, 594, 672, 701, 737, 742, 757, 772, 802, 822, 832, 846, 863, 888, 904, 909, 933, 948, 950, 966, 988, 1002, 1011, 1031, 1044, 1055, 1075, 1086, 1098, 1108, 1118, 1142, 1146, 1157, 1176, 1180, 1190, 1196, 1207, 1223, 1231, 1239, 1250, 1257, 1266, 1276, 1286, 1297, 1313, 1316, 1327, 1335, 1353, 1361, 1374, 1377, 1384, 1389, 1397, 1398, 1419, 1427, 1437, 1475, 1484, 1486, 1491, 1494, 1497, 1503, 1508, 1508, 1514, 1601, 1624, 2929, 2937, 2987, 3012, 3028, 3028, 3038, 3038, 3046, 3052, 3057, 3072, 3075, 3079, 3083, 3086, 3097, 3107, 3117, 3124, 3146, 3189, 3549
Zero-point energy: 10.260 eV
Entropy at 298.15 K (vibrations below 60 cm^-1 counted as 60): 549.0 J/(mol K)
Rotational constants (GHz): 0.486, 0.235, 0.175